Distorted molecules, calculated positions (Å) and forces (kcal/mol/Å, ±0.2). Atoms in the order of the SMILES, hydrogens last

## O=C(/C=C/[C@@H](O)CCO)[C@@H]1CO1

Energy above the relaxed shape: 8.1 kcal/mol

Positions:
O1 -1.179 -2.970 -0.710
C2 -0.821 -2.012 -1.365
C3 -0.187 -0.809 -0.774
C4 0.021 -0.750 0.544
C5 0.625 0.408 1.270
O6 1.158 1.394 0.391
C7 -0.407 1.095 2.155
C8 0.181 2.225 2.987
O9 0.463 3.384 2.230
C10 -1.002 -2.038 -2.850
C11 0.120 -1.671 -3.724
O12 -0.976 -0.786 -3.535
H13 0.062 0.015 -1.428
H14 -0.285 -1.596 1.151
H15 1.426 0.028 1.916
H16 1.872 0.999 -0.115
H17 -0.835 0.342 2.821
H18 -1.211 1.483 1.528
H19 -0.535 2.529 3.749
H20 0.972 1.911 3.441
H21 0.929 3.091 1.441
H22 -1.733 -2.755 -3.202
H23 1.052 -1.348 -3.279
H24 0.184 -2.126 -4.703

Forces:
O1 -0.2 -0.6 0.4
C2 0.0 0.5 -0.6
C3 0.0 -0.6 0.6
C4 0.1 0.1 -0.2
C5 0.3 0.7 -0.5
O6 0.1 -0.6 0.1
C7 -3.3 1.0 -1.4
C8 -110.8 40.9 -60.1
O9 0.2 3.3 -3.0
C10 0.5 0.3 -0.2
C11 -1.0 0.1 0.0
O12 0.3 -0.4 0.1
H13 0.0 0.5 -0.2
H14 0.0 -0.2 0.1
H15 0.4 -0.3 0.1
H16 -0.2 0.1 0.1
H17 -0.2 -0.2 -0.1
H18 0.0 -0.7 0.1
H19 -2.7 0.5 -1.1
H20 116.2 -44.9 65.3
H21 -0.1 0.5 0.3
H22 0.0 0.2 0.1
H23 0.3 0.1 0.2
H24 0.1 -0.1 0.0

Bond to hydrogen, length, relaxed length, force on H away from its neighbour:
C3–H13 1.081 1.081 0.5
C4–H14 1.085 1.085 0.2
C5–H15 1.097 1.097 0.5
O6–H16 0.960 0.960 -0.2
C7–H17 1.093 1.093 0.2
C7–H18 1.091 1.091 -0.3
C8–H19 1.089 1.089 1.1
C8–H20 0.965 1.097 140.6
O9–H21 0.962 0.962 -0.4
C10–H22 1.083 1.083 -0.2
C11–H23 1.082 1.082 0.4
C11–H24 1.081 1.081 0.0

## CC#CC[C@@H](C=O)OC(F)(F)F

Energy above the relaxed shape: 28.9 kcal/mol

Positions:
C1 2.124 2.149 -1.893
C2 0.949 1.354 -1.605
C3 0.004 0.769 -1.314
C4 -1.128 -0.085 -0.972
C5 -1.046 -0.550 0.554
C6 -2.331 -1.328 0.963
O7 -3.367 -0.729 0.727
O8 0.016 -1.501 0.652
C9 0.706 -1.340 1.795
F10 1.634 -2.216 1.918
F11 1.401 -0.127 1.902
F12 -0.030 -1.447 2.929
H13 2.796 1.752 -2.560
H14 2.784 2.424 -0.989
H15 1.818 3.155 -2.316
H16 -1.176 -1.002 -1.533
H17 -2.072 0.495 -1.078
H18 -0.906 0.288 1.182
H19 -2.236 -2.143 1.480

Forces:
C1 -5.4 75.3 46.8
C2 131.0 79.0 -30.0
C3 -125.0 -92.6 33.6
C4 -13.4 13.8 47.1
C5 -29.4 -38.1 -52.7
C6 -10.2 180.2 -79.9
O7 0.2 -29.5 8.0
O8 25.4 15.4 28.9
C9 25.8 34.6 23.2
F10 22.5 -39.1 -14.0
F11 -38.4 -22.2 -11.4
F12 -10.5 12.1 -18.5
H13 28.3 -30.5 -39.8
H14 -31.7 -14.9 -22.3
H15 5.6 -25.3 9.6
H16 0.6 -3.4 -12.6
H17 11.5 -14.6 1.2
H18 5.3 18.5 16.9
H19 7.8 -118.9 65.9

Bond to hydrogen, length, relaxed length, force on H away from its neighbour:
C1–H13 1.027 1.089 56.2
C1–H14 1.153 1.088 -39.2
C1–H15 1.133 1.089 -27.6
C4–H16 1.076 1.091 9.4
C4–H17 1.113 1.090 -17.5
C5–H18 1.057 1.091 25.4
C6–H19 0.970 1.103 135.8

## N[C@@H](CO)C(=O)NC[C@@H]1CO1

Energy above the relaxed shape: 8.5 kcal/mol

Positions:
N1 -1.210 1.950 -0.914
C2 -0.241 2.003 0.237
C3 -0.935 2.378 1.564
O4 0.002 2.618 2.568
C5 0.499 0.696 0.376
O6 0.999 0.391 1.469
N7 0.578 -0.044 -0.746
C8 1.230 -1.336 -0.760
C9 0.267 -2.391 -0.391
C10 0.403 -3.748 -0.964
O11 -0.614 -2.847 -1.478
H12 -2.017 1.449 -0.631
H13 -1.475 2.862 -1.205
H14 0.450 2.797 -0.024
H15 -1.591 1.557 1.847
H16 -1.495 3.277 1.438
H17 0.628 1.853 2.594
H18 0.032 0.244 -1.494
H19 1.615 -1.538 -1.744
H20 2.061 -1.296 0.017
H21 -0.189 -2.396 0.577
H22 0.022 -4.630 -0.514
H23 1.103 -3.963 -1.738

Forces:
N1 39.8 -14.7 15.2
C2 -39.8 15.4 -19.4
C3 26.6 -21.9 -7.1
O4 21.3 -4.9 14.9
C5 7.1 0.1 10.5
O6 -0.9 -6.7 -20.3
N7 28.9 -10.0 39.9
C8 16.2 14.5 34.2
C9 -5.7 -52.5 -24.6
C10 -13.6 22.8 -23.4
O11 10.8 8.5 27.5
H12 -20.8 -8.6 4.2
H13 -4.7 15.7 -1.9
H14 9.4 0.1 3.8
H15 -8.4 -2.8 -0.7
H16 -11.0 12.6 -3.9
H17 -20.5 15.4 -5.3
H18 -24.3 14.8 -34.0
H19 6.3 0.1 -7.0
H20 -21.1 -2.1 -24.5
H21 -7.5 11.8 8.0
H22 -8.0 -9.0 17.9
H23 20.0 1.5 -4.1

Bond to hydrogen, length, relaxed length, force on H away from its neighbour:
N1–H12 0.991 1.013 22.5
N1–H13 0.993 1.009 16.2
C2–H14 1.084 1.093 5.1
C3–H15 1.088 1.097 7.0
C3–H16 1.067 1.091 16.9
O4–H17 0.989 0.967 -25.0
N7–H18 0.970 1.008 44.3
C8–H19 1.076 1.090 8.6
C8–H20 1.138 1.089 -32.2
C9–H21 1.070 1.085 10.4
C10–H22 1.061 1.081 17.9
C10–H23 1.066 1.084 15.8

## C=C(/C=C\CN)N(C)C

Energy above the relaxed shape: 79.8 kcal/mol

Positions:
C1 0.140 -1.623 -0.480
C2 -0.244 -0.409 -0.802
C3 -1.312 0.174 -0.003
C4 -1.515 0.102 1.407
C5 -0.710 -0.521 2.363
N6 -0.531 0.210 3.549
N7 0.322 0.336 -1.851
C8 1.275 -0.217 -2.572
C9 0.695 1.623 -1.414
H10 -0.388 -2.403 0.206
H11 0.819 -2.051 -1.032
H12 -2.131 0.726 -0.510
H13 -2.313 0.555 1.854
H14 -0.967 -1.504 2.693
H15 0.320 -0.791 1.942
H16 -0.010 1.156 3.358
H17 -0.002 -0.286 4.315
H18 0.774 -1.172 -3.170
H19 2.160 -0.517 -1.988
H20 1.416 0.414 -3.491
H21 0.633 2.293 -2.265
H22 -0.188 2.210 -0.849
H23 1.434 1.771 -0.887

Forces:
C1 -73.4 -43.5 73.7
C2 -19.8 12.1 21.3
C3 -50.4 27.4 72.9
C4 19.5 -1.3 -136.2
C5 121.6 -65.0 10.6
N6 35.5 82.6 60.1
N7 -97.1 37.7 91.6
C8 32.1 -101.5 -135.3
C9 -242.0 71.8 -97.8
H10 16.9 49.9 -24.8
H11 87.4 -53.3 -63.6
H12 18.9 -6.3 2.3
H13 -55.6 32.7 10.9
H14 -26.9 -19.9 -2.1
H15 -23.1 9.7 -4.6
H16 -29.1 -57.7 13.1
H17 -18.7 16.5 -35.8
H18 36.0 38.2 41.4
H19 6.0 0.4 -15.0
H20 20.1 -6.1 26.1
H21 22.9 1.1 -11.5
H22 36.4 -42.9 -15.3
H23 182.9 17.5 118.1

Bond to hydrogen, length, relaxed length, force on H away from its neighbour:
C1–H10 1.165 1.078 -55.7
C1–H11 0.974 1.078 120.4
C3–H12 1.110 1.084 -18.1
C4–H13 1.021 1.085 62.8
C5–H14 1.068 1.092 24.1
C5–H15 1.145 1.093 -21.4
N6–H16 1.097 1.012 -65.9
N6–H17 1.055 1.011 -43.1
C8–H18 1.233 1.088 -64.3
C8–H19 1.102 1.098 -3.2
C8–H20 1.124 1.089 -22.2
C9–H21 1.085 1.089 8.4
C9–H22 1.201 1.086 -54.9
C9–H23 0.920 1.098 217.5

## CN(C)CC(=O)NCCO

Energy above the relaxed shape: 146.8 kcal/mol

Positions:
C1 -0.186 1.629 -2.811
N2 0.155 0.709 -1.816
C3 1.172 -0.069 -1.917
C4 0.166 1.344 -0.261
C5 -0.124 0.649 0.846
O6 0.285 1.006 1.853
N7 -0.803 -0.534 0.528
C8 -1.222 -1.310 1.700
C9 -0.170 -1.999 2.454
O10 0.251 -1.239 3.538
H11 -0.992 2.109 -2.642
H12 -0.368 0.953 -3.787
H13 0.645 2.196 -2.811
H14 1.426 -0.788 -0.961
H15 1.104 -0.677 -2.807
H16 2.103 0.544 -1.958
H17 1.277 1.925 -0.217
H18 -0.481 2.196 -0.440
H19 -1.084 -0.672 -0.258
H20 -2.049 -2.127 1.217
H21 -2.025 -0.653 2.468
H22 -0.645 -2.925 2.935
H23 0.626 -2.397 1.897
H24 0.399 -0.484 3.128

Forces:
C1 75.0 -145.5 -74.1
N2 -177.8 36.8 172.4
C3 157.9 -98.4 22.3
C4 101.3 148.7 -238.7
C5 -72.9 -153.9 -82.8
O6 38.8 32.6 167.1
N7 105.4 69.1 337.8
C8 -141.6 -10.4 -41.2
C9 -44.8 -62.7 64.3
O10 -8.8 -108.7 61.4
H11 -127.4 75.6 31.8
H12 16.6 43.7 40.1
H13 62.7 69.1 -36.8
H14 -26.4 35.1 -52.6
H15 7.5 -10.8 -7.7
H16 12.9 -8.4 -8.9
H17 -60.9 -40.1 5.4
H18 -9.4 3.5 11.4
H19 -95.9 -45.3 -264.4
H20 54.5 43.9 30.3
H21 62.3 -38.8 -47.3
H22 10.7 25.2 -16.3
H23 26.8 -2.7 -29.1
H24 33.5 142.4 -44.6

Bond to hydrogen, length, relaxed length, force on H away from its neighbour:
C1–H11 0.953 1.089 151.4
C1–H12 1.201 1.089 -59.7
C1–H13 1.006 1.100 90.7
C3–H14 1.223 1.089 -67.2
C3–H15 1.080 1.088 12.0
C3–H16 1.115 1.098 6.5
C4–H17 1.255 1.097 -72.3
C4–H18 1.085 1.091 6.5
N7–H19 0.846 1.008 284.9
C8–H20 1.259 1.089 -75.9
C8–H21 1.291 1.092 -86.6
C9–H22 1.146 1.090 -31.6
C9–H23 1.050 1.097 36.8
O10–H24 0.872 0.970 150.0

## C/C([SiH3])=C\Br

Energy above the relaxed shape: 7.8 kcal/mol

Positions:
C1 -0.626 1.187 -0.676
C2 -0.100 0.087 0.199
Si3 0.935 -1.256 -0.578
C4 -0.352 0.071 1.449
Br5 -1.328 1.225 2.534
H6 -1.243 0.773 -1.476
H7 -1.222 1.902 -0.114
H8 0.197 1.720 -1.152
H9 1.352 -2.215 0.461
H10 2.124 -0.661 -1.220
H11 0.152 -1.951 -1.620
H12 0.072 -0.804 2.130

Forces:
C1 1.2 1.2 -10.4
C2 5.4 17.8 -80.3
Si3 -0.4 -0.1 1.7
C4 25.8 -79.4 121.9
Br5 -8.9 13.4 1.2
H6 -0.3 0.8 -0.4
H7 0.1 -0.2 0.2
H8 -0.3 0.7 -0.5
H9 -0.1 0.0 0.1
H10 -0.3 0.3 0.1
H11 -0.2 0.5 0.3
H12 -22.0 44.9 -33.8

Bond to hydrogen, length, relaxed length, force on H away from its neighbour:
C1–H6 1.092 1.092 0.2
C1–H7 1.087 1.087 -0.1
C1–H8 1.090 1.090 0.3
Si3–H9 1.474 1.474 0.0
Si3–H10 1.476 1.476 -0.2
Si3–H11 1.477 1.477 -0.3
C4–H12 1.187 1.080 -60.3